Computed forces (±0.2 kcal/mol/Å), one bond to hydrogen stretched or pressed. Atoms in the order of the SMILES, hydrogens last

molecule           bond    relaxed length (Å)  length (Å)  force on H, away from its neighbour (kcal/mol/Å)  energy above the relaxed shape (kcal/mol)
CSc1cccnc1NC(C)=O  C1–H13  1.087               1.195       -61.4                                             3.7